## Calculated bonds broken and formed (gas phase, 298.15 K, bond dissociation enthalpies in kcal/mol, from a machine-learned potential, ±0.5 kcal/mol)

O=C(F)CCCl + chloromethane, CCl → CCCCl + O=C(F)Cl
Broken: C-C in O=C(F)CCCl 95.0, C-Cl in chloromethane, CCl 83.6
Formed: C-C in CCCCl 89.6, C-Cl in O=C(F)Cl 85.0
ΔH = 178.6 - 174.6 = 4.0 kcal/mol

N#Cn1nnnc1[N+](=O)[O-] + hydrogen fluoride, F → N#Cn1nnnc1F + O=[NH+][O-]
Broken: C-N in N#Cn1nnnc1[N+](=O)[O-] 64.4, F-H in hydrogen fluoride, F 136.3
Formed: C-F in N#Cn1nnnc1F 128.7, N-H in O=[NH+][O-] 70.4
ΔH = 200.7 - 199.1 = 1.6 kcal/mol

O=C(O)c1oc(C2CC2)cc1Cc1ccccc1 + chlorine, ClCl → chloromethylbenzene, ClCc1ccccc1 + O=C(O)c1oc(C2CC2)cc1Cl
Broken: C-C in O=C(O)c1oc(C2CC2)cc1Cc1ccccc1 99.8, Cl-Cl in chlorine, ClCl 57.8
Formed: C-Cl in chloromethylbenzene, ClCc1ccccc1 71.6, C-Cl in O=C(O)c1oc(C2CC2)cc1Cl 100.0
ΔH = 157.6 - 171.6 = -14.0 kcal/mol

C=C(C)CC(=O)C=CN(C)C + hydrogen, [H][H] → C=CC(=O)CC(=C)C + dimethylamine, CNC
Broken: C-N in C=C(C)CC(=O)C=CN(C)C 101.4, H-H in hydrogen, [H][H] 104.1
Formed: C-H in C=CC(=O)CC(=C)C 110.6, N-H in dimethylamine, CNC 93.8
ΔH = 205.5 - 204.4 = 1.1 kcal/mol

C=CC(=C)C=CCF + ammonia, N → C=CN + C=CC=CCF
Broken: C-C in C=CC(=C)C=CCF 103.2, N-H in ammonia, N 107.2
Formed: C-N in C=CN 102.1, C-H in C=CC=CCF 101.5
ΔH = 210.4 - 203.6 = 6.8 kcal/mol